## Vibrations (computed, gas phase, harmonic)

### CS(=O)(=O)C[C@H](F)CC(=O)O, C5H9FO4S

Vibrational wavenumbers, cm⁻¹: 28, 35, 84, 97, 143, 177, 205, 240, 269, 310, 350, 372, 466, 476, 510, 529, 568, 669, 685, 735, 816, 835, 873, 918, 973, 985, 1002, 1083, 1107, 1166, 1180, 1214, 1260, 1275, 1326, 1357, 1370, 1392, 1415, 1441, 1445, 1460, 1462, 1467, 1823, 3064, 3067, 3075, 3090, 3122, 3157, 3171, 3190, 3767
Zero-point energy: 94.8 kcal/mol
Entropy at 298.15 K (vibrations below 60 cm^-1 counted as 60): 453.9 J/(mol K)
Rotational constants (GHz): 2.174, 0.477, 0.463

### C#C[C@H]1CCC[C@H](C(=O)OC)O1, C9H12O3

Vibrational wavenumbers, cm⁻¹: 18, 72, 110, 128, 141, 160, 214, 248, 274, 317, 326, 381, 422, 471, 519, 580, 644, 663, 676, 717, 778, 816, 863, 893, 897, 932, 978, 995, 1072, 1082, 1086, 1127, 1136, 1186, 1194, 1220, 1238, 1290, 1314, 1334, 1344, 1369, 1378, 1386, 1395, 1401, 1479, 1481, 1489, 1497, 1502, 1507, 1788, 2167, 3028, 3040, 3044, 3048, 3066, 3090, 3093, 3104, 3109, 3148, 3182, 3460
Zero-point energy: 124.5 kcal/mol
Entropy at 298.15 K (vibrations below 60 cm^-1 counted as 60): 448.3 J/(mol K)
Rotational constants (GHz): 1.703, 0.581, 0.544

### O=C(O)[C@H](Cc1ccco1)C(F)F, C8H8F2O3

Vibrational wavenumbers, cm⁻¹: 31, 45, 51, 73, 80, 141, 190, 234, 298, 344, 379, 461, 496, 568, 610, 624, 657, 669, 738, 752, 772, 821, 843, 880, 900, 944, 1006, 1032, 1067, 1090, 1107, 1126, 1151, 1174, 1182, 1207, 1248, 1278, 1288, 1324, 1369, 1394, 1421, 1427, 1450, 1481, 1552, 1649, 1811, 3067, 3104, 3115, 3126, 3258, 3269, 3294, 3760
Zero-point energy: 97.8 kcal/mol
Entropy at 298.15 K (vibrations below 60 cm^-1 counted as 60): 463.2 J/(mol K)
Rotational constants (GHz): 1.407, 0.504, 0.435